Electron affinities of radicals, computed (gas phase, 298.15 K, ±0.5 kcal/mol):

radical: anion, electron affinity (kcal/mol)
[C]#Cc1cc(SC)no1: [C-]#Cc1cc(SC)no1, 86.4